Computed bonds broken and formed (isolated molecules, 298.15 K, bond dissociation enthalpies in kJ/mol, from a machine-learned potential, ±2 kJ/mol)

CC(=O)Oc1cc(C2CC2)on1 + hydrogen peroxide (OO) → hydroxycyclopropane (OC1CC1) + CC(=O)Oc1cc(O)on1; broken C-C in CC(=O)Oc1cc(C2CC2)on1 510, O-O in hydrogen peroxide (OO) 210; formed C-O in hydroxycyclopropane (OC1CC1) 430, C-O in CC(=O)Oc1cc(O)on1 498; ΔH 720 - 928 = -208 kJ/mol

COC(=O)Cc1ccnc(O)c1 + hydrogen peroxide (OO) → O=C(O)Cc1ccnc(O)c1 + methyl hydroperoxide (COO); broken C-O in COC(=O)Cc1ccnc(O)c1 420, O-O in hydrogen peroxide (OO) 210; formed C-O in O=C(O)Cc1ccnc(O)c1 455, O-O in methyl hydroperoxide (COO) 184; ΔH 630 - 639 = -9 kJ/mol

CCCC#CCC#N + chloromethane (CCl) → ethane (CC) + N#CCC#CCCCl; broken C-C in CCCC#CCC#N 380, C-Cl in chloromethane (CCl) 350; formed C-C in ethane (CC) 377, C-Cl in N#CCC#CCCCl 356; ΔH 730 - 733 = -3 kJ/mol